**Calculated tautomeric equilibria (gas phase, 298.15 K, machine-learned potential, ±0.5 kcal/mol)**

tautomer A,tautomer B,ΔH (A to B) (kcal/mol),ΔG (A to B) (kcal/mol)
CC(C)C1CCCC([N+](=O)[O-])C1,CC(C)C1CCCC(=[N+]([O-])O)C1,11.9,11.6
CC1CCCC(C(=O)O)C1,CC1CCCC(=C(O)O)C1,25.8,25.0
CC1CCCC(C(N)=O)C1,CC1CCCC(C(=N)O)C1,11.4,12.4
CC1CCCC(C(N)=O)C1,CC1CCCC(=C(N)O)C1,24.3,24.4
CC1CCCC(C=O)C1,CC1CCCC(=CO)C1,7.7,7.9
CCC1CCCC(C(=O)O)C1,CCC1CCCC(=C(O)O)C1,25.7,25.0
CCC1CCCC(C(=O)OC)C1,CCC1CCCC(=C(O)OC)C1,27.7,27.3
CCC1CCCC(C(N)=O)C1,CCC1CCCC(C(=N)O)C1,11.5,12.4
CCC1CCCC(C(N)=O)C1,CCC1CCCC(=C(N)O)C1,24.3,24.5
CCC1CCCC(NC(C)=O)C1,CCC1CCCC(N=C(C)O)C1,15.4,16.2
CCC1CCCC(NC(C)=O)C1,C=C(O)NC1CCCC(CC)C1,26.3,27.6
CCC1CCCC([N+](=O)[O-])C1,CCC1CCCC(=[N+]([O-])O)C1,12.0,11.8
CN(C)C1CCCC(C(=O)OO)C1,CN(C)C1CCCC(=C(O)OO)C1,27.7,26.0
CN(C)C1CCCC(C(N)=O)C1,CN(C)C1CCCC(=C(N)O)C1,23.9,24.6
CN(C)C1CCCC(C(N)=O)C1,CN(C)C1CCCC(C(=N)O)C1,11.8,12.2
CN(C)C1CCCC([N+](=O)[O-])C1,CN(C)C1CCCC(=[N+]([O-])O)C1,12.0,12.1